**Conformers of COC(=O)[C@H]1CN(S)CCO1 (computed, isolated molecules, atoms numbered as in the SMILES, hydrogens last, ±0.004 eV)**

conformer: shape, relative energy (eV)
- 1: C1-O2-C3-O4 1°; O2-C3-C5-C6 56°; C6-N7-S8-H18 -63°; C3 on C5 axial; S8 on N7 equatorial, 0.000
- 2: C1-O2-C3-O4 -1°; O2-C3-C5-C6 -139°; C6-N7-S8-H18 -64°; C3 on C5 axial; S8 on N7 equatorial, 0.030